Calculated conformers (gas phase, atoms numbered as in the SMILES, hydrogens last, ±0.4 kJ/mol)

**CS(=O)(=O)[C@H](CCO)N=O**

conformer: shape, ΔE (kJ/mol)
- 1: C1-S2-C5-C6 164°; S2-C5-C6-C7 55°; C5-C6-C7-O8 49°; C6-C7-O8-H19 -89°; S2-C5-N9-O10 -147°; hydrogen bond O8-H···O3 2.12 Å, 0.0
- 2: C1-S2-C5-C6 54°; S2-C5-C6-C7 53°; C5-C6-C7-O8 49°; C6-C7-O8-H19 -86°; S2-C5-N9-O10 -133°; hydrogen bond O8-H···O3 2.10 Å, 2.5
- 3: C1-S2-C5-C6 61°; S2-C5-C6-C7 168°; C5-C6-C7-O8 -62°; C6-C7-O8-H19 174°; S2-C5-N9-O10 -122°, 7.5
- 4: C1-S2-C5-C6 178°; S2-C5-C6-C7 166°; C5-C6-C7-O8 52°; C6-C7-O8-H19 62°; S2-C5-N9-O10 -95°, 7.9
- 5: C1-S2-C5-C6 -167°; S2-C5-C6-C7 -53°; C5-C6-C7-O8 -48°; C6-C7-O8-H19 92°; S2-C5-N9-O10 -16°; hydrogen bond O8-H···O3 2.07 Å, 8.0

19
CS(=O)(=O)[C@H](CCO)N=O conformer 1, 0.0 kJ/mol
C 1.2612 -0.0758 2.3295
S -0.0856 0.2263 1.2352
O -0.2038 1.6494 1.0541
O -1.2147 -0.5363 1.6707
C 0.4839 -0.4287 -0.3369
C -0.6782 -0.6071 -1.3107
C -1.4845 0.6704 -1.5394
O -0.6607 1.7806 -1.8300
N 1.0764 -1.7801 -0.0973
O 1.9933 -2.0085 -0.8457
H 0.9650 0.3592 3.2814
H 2.1498 0.4199 1.9480
H 1.4033 -1.1485 2.4253
H 1.2417 0.2478 -0.7322
H -0.2316 -0.9369 -2.2496
H -1.3361 -1.3959 -0.9422
H -2.1329 0.5125 -2.3995
H -2.1191 0.8725 -0.6755
H -0.4275 2.1793 -0.9853

19
CS(=O)(=O)[C@H](CCO)N=O conformer 2, 2.5 kJ/mol
C -1.6100 0.7998 -1.2491
S -0.9984 -0.7943 -0.8156
O -1.6129 -1.2058 0.4179
O -1.0784 -1.6374 -1.9674
C 0.7428 -0.5420 -0.4776
C 1.0939 0.5393 0.5395
C 0.3751 0.4206 1.8825
O 0.4508 -0.8809 2.4175
N 1.3743 -0.1378 -1.7753
O 2.3882 -0.7416 -2.0057
H -2.6465 0.6413 -1.5385
H -1.5525 1.4625 -0.3907
H -1.0309 1.1728 -2.0895
H 1.1059 -1.5255 -0.1730
H 2.1694 0.4525 0.7012
H 0.9110 1.5255 0.1060
H 0.8656 1.0898 2.5874
H -0.6650 0.7382 1.7919
H -0.2824 -1.3772 2.0386

19
CS(=O)(=O)[C@H](CCO)N=O conformer 3, 7.5 kJ/mol
C 2.1648 0.6014 1.2984
S 1.3125 -0.9214 1.0415
O 1.9897 -1.6580 0.0176
O 1.0569 -1.5095 2.3208
C -0.2828 -0.4397 0.3726
C -0.1760 0.3151 -0.9433
C -1.5292 0.4516 -1.6132
O -1.9958 -0.8588 -1.8839
N -0.9341 0.4450 1.3805
O -2.0061 0.0376 1.7486
H 3.0925 0.3276 1.7960
H 1.5609 1.2387 1.9383
H 2.3748 1.0684 0.3411
H -0.8346 -1.3757 0.2676
H 0.2414 1.3084 -0.7709
H 0.4984 -0.2373 -1.5973
H -2.2263 0.9872 -0.9624
H -1.4144 1.0265 -2.5349
H -2.8925 -0.8070 -2.2168

19
CS(=O)(=O)[C@H](CCO)N=O conformer 4, 7.9 kJ/mol
C -2.2505 1.4725 0.9042
S -0.6120 0.9527 1.2958
O -0.6752 0.0978 2.4436
O 0.2461 2.0977 1.2903
C -0.1317 -0.1097 -0.0839
C 1.2975 -0.5633 0.1552
C 1.6683 -1.7233 -0.7524
O 1.4023 -1.4485 -2.1167
N -0.2137 0.6988 -1.3425
O -1.2688 0.5646 -1.9107
H -2.5831 2.0202 1.7832
H -2.8776 0.6011 0.7397
H -2.2322 2.1222 0.0351
H -0.8574 -0.9234 -0.1266
H 1.9566 0.2897 -0.0152
H 1.4127 -0.8655 1.1971
H 2.7168 -1.9878 -0.5977
H 1.0654 -2.5969 -0.5092
H 1.9365 -0.6989 -2.3893

**CS(=O)(=O)[C@H](CCc1ccccc1)N=O**

- 1: C1-S2-C5-C6 59°; S2-C5-C6-C7 167°; C5-C6-C7-C8 -63°; C6-C7-C8-C9 -70°; S2-C5-N14-O15 -125°, 0.0
- 2: C1-S2-C5-C6 179°; S2-C5-C6-C7 175°; C5-C6-C7-C8 -61°; C6-C7-C8-C9 -70°; S2-C5-N14-O15 -104°, 0.7
- 3: C1-S2-C5-C6 58°; S2-C5-C6-C7 71°; C5-C6-C7-C8 60°; C6-C7-C8-C9 -102°; S2-C5-N14-O15 -129°, 1.9
- 4: C1-S2-C5-C6 60°; S2-C5-C6-C7 167°; C5-C6-C7-C8 -178°; C6-C7-C8-C9 -94°; S2-C5-N14-O15 -124°, 2.2
- 5: C1-S2-C5-C6 174°; S2-C5-C6-C7 173°; C5-C6-C7-C8 -179°; C6-C7-C8-C9 -91°; S2-C5-N14-O15 -118°, 4.8

**CS(=O)(=O)[C@H](Cc1ccc(C(F)(F)F)cc1)N=O**

- 1: C1-S2-C5-C6 174°; S2-C5-C6-C7 172°; C5-C6-C7-C8 -88°; C9-C10-C11-F12 34°; S2-C5-N17-O18 -113°, 0.0
- 2: C1-S2-C5-C6 80°; S2-C5-C6-C7 -59°; C5-C6-C7-C8 103°; C9-C10-C11-F12 -31°; S2-C5-N17-O18 -122°, 1.9
- 3: C1-S2-C5-C6 79°; S2-C5-C6-C7 -58°; C5-C6-C7-C8 -75°; C9-C10-C11-F12 13°; S2-C5-N17-O18 -121°, 1.9
- 4: C1-S2-C5-C6 66°; S2-C5-C6-C7 161°; C5-C6-C7-C8 101°; C9-C10-C11-F12 89°; S2-C5-N17-O18 113°, 5.3
- 5: C1-S2-C5-C6 -89°; S2-C5-C6-C7 68°; C5-C6-C7-C8 -106°; C9-C10-C11-F12 -155°; S2-C5-N17-O18 -120°, 5.7

**CS(=O)(=O)C[C@H](N=O)C(F)(F)F**

- 1: C1-S2-C5-C6 81°; S2-C5-C6-N7 -92°; C5-C6-N7-O8 7°; C5-C6-C9-F10 -178°, 0.0
- 2: C1-S2-C5-C6 -78°; S2-C5-C6-N7 -127°; C5-C6-N7-O8 17°; C5-C6-C9-F10 63°, 0.6
- 3: C1-S2-C5-C6 171°; S2-C5-C6-N7 -96°; C5-C6-N7-O8 0°; C5-C6-C9-F10 -59°, 1.5

18
CS(=O)(=O)C[C@H](N=O)C(F)(F)F conformer 1, 0.0 kJ/mol
C -0.4314 2.4569 0.2139
S -1.2873 1.0649 -0.4501
O -1.7969 1.4398 -1.7334
O -2.1639 0.5556 0.5656
C -0.0541 -0.1945 -0.7593
C 0.3435 -0.9912 0.4643
N 1.5341 -0.4635 1.2279
O 1.9208 0.6038 0.8350
C 0.6803 -2.4345 0.1246
F 0.9753 -3.1337 1.2134
F -0.3471 -3.0293 -0.4819
F 1.7293 -2.4940 -0.7028
H -0.0428 2.2203 1.1988
H 0.3610 2.7536 -0.4663
H -1.1873 3.2365 0.2807
H -0.5661 -0.8356 -1.4767
H 0.8000 0.2667 -1.2508
H -0.4674 -1.0219 1.1972

18
CS(=O)(=O)C[C@H](N=O)C(F)(F)F conformer 2, 0.6 kJ/mol
C -0.6705 -0.0483 -2.2114
S -1.5748 0.2432 -0.7255
O -2.1269 -1.0066 -0.2880
O -2.4171 1.3796 -0.9385
C -0.3613 0.7323 0.4873
C 0.4356 -0.4126 1.0687
N 0.4319 -0.4771 2.6000
O -0.4292 0.1725 3.1126
C 1.8967 -0.4019 0.6741
F 2.5112 0.6909 1.1359
F 2.5412 -1.4643 1.1375
F 2.0257 -0.3951 -0.6606
H -0.1505 0.8606 -2.4996
H 0.0196 -0.8735 -2.0684
H -1.4229 -0.3052 -2.9535
H 0.2568 1.5224 0.0659
H -0.9813 1.1649 1.2766
H 0.0159 -1.3818 0.7871

18
CS(=O)(=O)C[C@H](N=O)C(F)(F)F conformer 3, 1.5 kJ/mol
C -1.6156 0.7387 2.1619
S -0.9698 1.0712 0.5564
O -2.0351 0.9782 -0.3972
O -0.1723 2.2597 0.6192
C 0.1318 -0.2985 0.2623
C 0.5933 -0.2412 -1.1803
N -0.2008 -1.1229 -2.1412
O -1.0838 -1.7377 -1.6199
C 2.0431 -0.6629 -1.3336
F 2.8421 0.1141 -0.6005
F 2.4436 -0.5876 -2.5965
F 2.2167 -1.9236 -0.9189
H -0.7996 0.7088 2.8782
H -2.1692 -0.1955 2.1381
H -2.2824 1.5682 2.3855
H 0.9637 -0.2056 0.9564
H -0.4171 -1.2228 0.4403
H 0.5118 0.7593 -1.6101

**CS(=O)(=O)C[C@H](N=O)c1ccc(C(F)(F)F)cc1**

- 1: C1-S2-C5-C6 -85°; S2-C5-C6-N7 -169°; C5-C6-N7-O8 -8°; C5-C6-C9-C10 66°; C11-C12-C13-F14 152°, 0.0
- 2: C1-S2-C5-C6 167°; S2-C5-C6-N7 -168°; C5-C6-N7-O8 -6°; C5-C6-C9-C10 -112°; C11-C12-C13-F14 28°, 4.5
- 3: C1-S2-C5-C6 72°; S2-C5-C6-N7 -86°; C5-C6-N7-O8 -13°; C5-C6-C9-C10 -115°; C11-C12-C13-F14 -149°, 5.3
- 4: C1-S2-C5-C6 173°; S2-C5-C6-N7 -88°; C5-C6-N7-O8 -17°; C5-C6-C9-C10 -111°; C11-C12-C13-F14 31°, 7.8
- 5: C1-S2-C5-C6 167°; S2-C5-C6-N7 -174°; C5-C6-N7-O8 120°; C5-C6-C9-C10 -115°; C11-C12-C13-F14 28°, 8.5

**CS(=O)(=O)C[C@H](N=O)c1ccc(N)cc1**

- 1: C1-S2-C5-C6 -83°; S2-C5-C6-N7 -170°; C5-C6-N7-O8 -13°; C5-C6-C9-C10 -114°; C11-C12-N13-H24 -25°, 0.0
- 2: C1-S2-C5-C6 -81°; S2-C5-C6-N7 -175°; C5-C6-N7-O8 117°; C5-C6-C9-C10 -116°; C11-C12-N13-H24 -157°, 3.0
- 3: C1-S2-C5-C6 72°; S2-C5-C6-N7 -85°; C5-C6-N7-O8 -16°; C5-C6-C9-C10 -116°; C11-C12-N13-H24 25°, 6.6
- 4: C1-S2-C5-C6 167°; S2-C5-C6-N7 -166°; C5-C6-N7-O8 -11°; C5-C6-C9-C10 -114°; C11-C12-N13-H24 157°, 8.8
- 5: C1-S2-C5-C6 170°; S2-C5-C6-N7 -86°; C5-C6-N7-O8 -21°; C5-C6-C9-C10 -120°; C11-C12-N13-H24 -25°, 10.1